# Bond dissociation enthalpies (computed, isolated molecules, 298.15 K, some bonds left out, machine-learned potential, ±0.02 eV)

## CCOC(=O)C(N)CC

bond: radicals formed | bond dissociation enthalpy (eV)
C-C: CCOC(=O)[CH]N + [CH2]C | 3.052
C-H: CCOC(=O)[C](N)CC + [H] | 3.447
C-N: CC[CH]C(=O)OCC + [NH2] | 3.494
C-C: CCO[C]=O + CC[CH]N | 3.758
C-C: [CH2]C(N)C(=O)OCC + [CH3] | 3.917
C-C: [CH3] + [CH2]OC(=O)C(N)CC | 3.918
C-H: C[CH]OC(=O)C(N)CC + [H] | 4.245
C-H: C[CH]C(N)C(=O)OCC + [H] | 4.315
C-O: CC[O] + CCC(N)[C]=O | 4.319
N-H: CCOC(=O)C([NH])CC + [H] | 4.369
C-H: [CH2]CC(N)C(=O)OCC + [H] | 4.395
C-H: [CH2]COC(=O)C(N)CC + [H] | 4.461

## CCOC(=O)C(N)CO

C-C: CCOC(=O)[CH]N + [CH2]O | 3.046
C-H: CCOC(=O)[C](N)CO + [H] | 3.549
C-N: CCOC(=O)[CH]CO + [NH2] | 3.581
C-C: CCO[C]=O + N[CH]CO | 3.797
C-C: [CH3] + [CH2]OC(=O)C(N)CO | 3.931
C-H: CCOC(=O)C(N)[CH]O + [H] | 4.079
C-O: [CH2]C(N)C(=O)OCC + [OH] | 4.210
C-H: C[CH]OC(=O)C(N)CO + [H] | 4.251
C-O: CC[O] + NC([C]=O)CO | 4.362
N-H: CCOC(=O)C([NH])CO + [H] | 4.432
C-H: [CH2]COC(=O)C(N)CO + [H] | 4.462
O-H: CCOC(=O)C(N)C[O] + [H] | 4.649

## CCOC(=O)C(N)N

C-N: CCOC(=O)[CH]N + [NH2] | 3.005
C-H: CCOC(=O)[C](N)N + [H] | 3.257
C-C: CCO[C]=O + N[CH]N | 3.674
C-C: [CH3] + [CH2]OC(=O)C(N)N | 3.919
C-H: C[CH]OC(=O)C(N)N + [H] | 4.252
C-O: CC[O] + NC(N)[C]=O | 4.306
N-H: CCOC(=O)C([NH])N + [H] | 4.392
C-H: [CH2]COC(=O)C(N)N + [H] | 4.461

## CCOC(=O)C(N)O

C-N: CCOC(=O)[CH]O + [NH2] | 3.282
C-H: CCOC(=O)[C](N)O + [H] | 3.401
C-O: CCOC(=O)[CH]N + [OH] | 3.488
C-C: CCO[C]=O + N[CH]O | 3.822
C-C: [CH3] + [CH2]OC(=O)C(N)O | 3.948
C-H: C[CH]OC(=O)C(N)O + [H] | 4.263
C-O: CC[O] + NC(O)[C]=O | 4.423
C-H: [CH2]COC(=O)C(N)O + [H] | 4.466
N-H: CCOC(=O)C([NH])O + [H] | 4.470
O-H: CCOC(=O)C(N)[O] + [H] | 4.724

## CCOC(=O)C(N)OC

C-O: CCOC(=O)[CH]N + C[O] | 3.003
C-N: CCOC(=O)[CH]OC + [NH2] | 3.451
C-H: CCOC(=O)[C](N)OC + [H] | 3.565
C-O: CCOC(=O)C(N)[O] + [CH3] | 3.680
C-C: CCO[C]=O + CO[CH]N | 3.720
C-O: [CH2]C + COC(N)C([O])=O | 3.926
C-C: [CH3] + [CH2]OC(=O)C(N)OC | 3.933
C-H: [CH2]OC(N)C(=O)OCC + [H] | 4.191
C-H: C[CH]OC(=O)C(N)OC + [H] | 4.251
C-O: CC[O] + COC(N)[C]=O | 4.308
C-H: [CH2]COC(=O)C(N)OC + [H] | 4.464
N-H: CCOC(=O)C([NH])OC + [H] | 4.531

## CCOC(=O)C(N)S

C-S: CCOC(=O)[CH]N + [SH] | 2.438
C-N: CCOC(=O)[CH]S + [NH2] | 3.149
C-H: CCOC(=O)[C](N)S + [H] | 3.454
C-C: CCO[C]=O + N[CH]S | 3.593
S-H: CCOC(=O)C(N)[S] + [H] | 3.830
C-C: [CH3] + [CH2]OC(=O)C(N)S | 3.982
C-H: C[CH]OC(=O)C(N)S + [H] | 4.259
N-H: CCOC(=O)C([NH])S + [H] | 4.398
C-O: CC[O] + NC(S)[C]=O | 4.399
C-H: [CH2]COC(=O)C(N)S + [H] | 4.469

## CCOC(=O)C(N)SC

C-S: CCOC(=O)[CH]N + C[S] | 2.387
C-N: CCOC(=O)[CH]SC + [NH2] | 3.228
C-S: CCOC(=O)C(N)[S] + [CH3] | 3.269
C-H: CCOC(=O)[C](N)SC + [H] | 3.501
C-C: CCO[C]=O + CS[CH]N | 3.613
C-C: [CH3] + [CH2]OC(=O)C(N)SC | 3.938
C-H: [CH2]SC(N)C(=O)OCC + [H] | 4.098
C-H: C[CH]OC(=O)C(N)SC + [H] | 4.253
C-O: CC[O] + CSC(N)[C]=O | 4.384
N-H: CCOC(=O)C([NH])SC + [H] | 4.403
C-H: [CH2]COC(=O)C(N)SC + [H] | 4.461

## COC(=O)C(N)C(C)=O

C-C: COC(=O)[CH]N + C[C]=O | 2.728
C-H: COC(=O)[C](N)C(C)=O + [H] | 3.060
C-N: COC(=O)[CH]C(C)=O + [NH2] | 3.408
C-C: COC(=O)C(N)[C]=O + [CH3] | 3.701
C-H: [CH2]C(=O)C(N)C(=O)OC + [H] | 4.203
C-H: [CH2]OC(=O)C(N)C(C)=O + [H] | 4.329
C-O: C[O] + CC(=O)C(N)[C]=O | 4.362
N-H: COC(=O)C([NH])C(C)=O + [H] | 4.382